Computed conformers (isolated molecules, atoms numbered as in the SMILES, hydrogens last, from a machine-learned potential, ±0.4 kJ/mol):

**CO[C@@H]1CCNCN(C(C)C)C1**

conformer: shape | ΔE (kJ/mol)
- 1: C1-O2-C3-C4 -67°; C7-N8-C9-C10 44° | 0.00
- 2: C1-O2-C3-C4 -65°; C7-N8-C9-C10 71° | 0.07
- 3: C1-O2-C3-C4 -65°; C7-N8-C9-C10 -69° | 2.28
- 4: C1-O2-C3-C4 -174°; C7-N8-C9-C10 -73° | 2.38
- 5: C1-O2-C3-C4 -166°; C7-N8-C9-C10 -167° | 3.54

**CO[C@@H]1CCNCS1**

- 1: C1-O2-C3-C4 -168°; O2 on C3 equatorial | 0.00
- 2: C1-O2-C3-C4 -167°; O2 on C3 axial | 3.25
- 3: C1-O2-C3-C4 55°; O2 on C3 equatorial | 8.82
- 4: C1-O2-C3-C4 -90°; O2 on C3 equatorial | 11.08
- 5: C1-O2-C3-C4 -76°; O2 on C3 axial | 18.03

**CO[C@@H]1CCO[C@@H](C(F)F)[C@@H]1C#Cc1ccncc1**

- 1: C1-O2-C3-C4 -88°; O6-C7-C8-F9 -58°; O2 on C3 axial; C8 on C7 equatorial; C12 on C11 equatorial | 0.00
- 2: C1-O2-C3-C4 -172°; O6-C7-C8-F9 76°; O2 on C3 equatorial; C8 on C7 axial; C12 on C11 axial | 6.07
- 3: C1-O2-C3-C4 -124°; O6-C7-C8-F9 178°; O2 on C3 axial; C8 on C7 equatorial; C12 on C11 equatorial | 6.51
- 4: C1-O2-C3-C4 -74°; O6-C7-C8-F9 74°; O2 on C3 equatorial; C8 on C7 axial; C12 on C11 axial | 9.98
- 5: C1-O2-C3-C4 -169°; O6-C7-C8-F9 -169° | 14.75

**CO[C@@H]1CCO[C@H](C(F)F)[C@H]1C#Cc1ccncc1**

- 1: C1-O2-C3-C4 -80°; O6-C7-C8-F9 60°; O2 on C3 equatorial; C8 on C7 equatorial; C12 on C11 equatorial | 0.00
- 2: C1-O2-C3-C4 -134°; O6-C7-C8-F9 59°; O2 on C3 equatorial; C8 on C7 equatorial; C12 on C11 equatorial | 1.50
- 3: C1-O2-C3-C4 -163°; O6-C7-C8-F9 65°; O2 on C3 axial; C8 on C7 axial; C12 on C11 axial | 2.01
- 4: C1-O2-C3-C4 -78°; O6-C7-C8-F9 57°; O2 on C3 axial; C8 on C7 axial; C12 on C11 axial | 4.78
- 5: C1-O2-C3-C4 -82°; O6-C7-C8-F9 65°; O2 on C3 equatorial; C8 on C7 equatorial; C12 on C11 equatorial | 5.56

**CO[C@@H]1CCO[C@@H]([C@@H](OC(C)C)C(F)(F)F)N1**

- 1: C1-O2-C3-C4 -176°; O6-C7-C8-O9 164°; C7-C8-O9-C10 -112°; C8-O9-C10-C11 -76°; C7-C8-C13-F14 60°; O2 on C3 axial; C8 on C7 equatorial | 0.00
- 2: C1-O2-C3-C4 -76°; O6-C7-C8-O9 166°; C7-C8-O9-C10 -112°; C8-O9-C10-C11 -75°; C7-C8-C13-F14 61°; O2 on C3 axial; C8 on C7 equatorial | 5.29
- 3: C1-O2-C3-C4 -157°; O6-C7-C8-O9 -180°; C7-C8-O9-C10 71°; C8-O9-C10-C11 -103°; C7-C8-C13-F14 82°; O2 on C3 axial; C8 on C7 equatorial | 14.97
- 4: C1-O2-C3-C4 -177°; O6-C7-C8-O9 53°; C7-C8-O9-C10 61°; C8-O9-C10-C11 -113°; C7-C8-C13-F14 172°; O2 on C3 axial; C8 on C7 equatorial | 18.91
- 5: C1-O2-C3-C4 -81°; O6-C7-C8-O9 -73°; C7-C8-O9-C10 -92°; C8-O9-C10-C11 -79°; C7-C8-C13-F14 -73°; O2 on C3 axial; C8 on C7 equatorial | 20.10